Heats of reaction, calculated (gas phase, 298.15 K, machine-learned potential, ±0.03 eV)

{"reaction": "CC(=O)CC(C)(C)NC(C)=O + methylamine, CN -> CN=C(C)CC(C)(C)NC(C)=O + water, O", "type": "imine formation with methylamine", "reaction_enthalpy_ev": -0.037, "delta_g_ev": 0.026}
{"reaction": "CC(=O)CC=C=CCl + hydrogen, [H][H] -> CC(=O)CCC=CCl", "type": "hydrogenation of the C=C bond", "reaction_enthalpy_ev": -1.897, "delta_g_ev": -1.483}
{"reaction": "C=CCCC(O)c1ccc(N)cc1 + chlorine, ClCl -> C=CCCC(O)(Cl)c1ccc(N)cc1 + hydrogen chloride, Cl", "type": "chlorination of a saturated carbon", "reaction_enthalpy_ev": -1.473, "delta_g_ev": -1.412}
{"reaction": "N#Cc1ccc2cccc(CO)c2c1 + nitric acid, O[N+](=O)[O-] -> N#Cc1ccc2cc([N+](=O)[O-])cc(CO)c2c1 + water, O", "type": "nitration of the aromatic ring with nitric acid", "reaction_enthalpy_ev": -1.266, "delta_g_ev": -1.203}
{"reaction": "C#CCC=CCF + chlorine, ClCl -> C#CCC=CC(F)Cl + hydrogen chloride, Cl", "type": "chlorination of a saturated carbon", "reaction_enthalpy_ev": -1.329, "delta_g_ev": -1.308}
{"reaction": "CC(=O)On1cccc1 + chlorine, ClCl -> O=C(CCl)On1cccc1 + hydrogen chloride, Cl", "type": "chlorination of a saturated carbon", "reaction_enthalpy_ev": -0.936, "delta_g_ev": -0.900}
{"reaction": "COCCCC(Br)c1ccco1 + chlorine, ClCl -> COCC(Cl)CC(Br)c1ccco1 + hydrogen chloride, Cl", "type": "chlorination of a saturated carbon", "reaction_enthalpy_ev": -1.339, "delta_g_ev": -1.312}
{"reaction": "NC(F)C(=O)NCc1ccccc1 + chlorine, ClCl -> NC(F)C(=O)NCc1ccc(Cl)cc1 + hydrogen chloride, Cl", "type": "chlorination of the aromatic ring", "reaction_enthalpy_ev": -1.242, "delta_g_ev": -1.203}